A molecule relaxed and distorted: calculated positions (pm); atoms in the order of the SMILES, hydrogens last

## CSCC(=O)/C=C(\O)[C@@H]1CO1

539 zJ higher:
Positions:
C1 -102.4 105.2 -306.1
S2 57.0 24.8 -282.2
C3 1.6 -126.5 -200.0
C4 -19.3 -94.5 -69.2
O5 -179.3 -86.9 -51.9
C6 34.5 -64.4 43.2
C7 -14.3 -31.0 165.3
O8 -143.7 -22.2 193.4
C9 71.7 0.7 281.6
C10 163.3 115.3 276.1
O11 211.1 -18.5 263.8
H12 -168.0 42.4 -366.0
H13 -82.3 197.8 -359.3
H14 -150.0 127.6 -211.0
H15 90.3 -188.9 -190.0
H16 -73.3 -177.1 -260.6
H17 141.2 -70.4 29.4
H18 -190.7 -44.3 108.9
H19 31.7 -29.9 377.5
H20 167.4 173.5 185.1
H21 190.2 165.5 368.1

Relaxed:
Positions:
C1 -102.4 105.2 -306.1
S2 57.0 24.8 -282.2
C3 1.6 -126.5 -200.0
C4 -56.3 -92.8 -65.2
O5 -179.3 -86.9 -51.9
C6 34.5 -64.4 43.2
C7 -14.3 -31.0 165.3
O8 -143.7 -22.2 193.4
C9 71.7 0.7 281.6
C10 163.3 115.3 276.1
O11 211.1 -18.5 263.8
H12 -168.0 42.4 -366.0
H13 -82.3 197.8 -359.3
H14 -150.0 127.6 -211.0
H15 90.3 -188.9 -190.0
H16 -73.3 -177.1 -260.6
H17 141.2 -70.4 29.4
H18 -190.7 -44.3 108.9
H19 31.7 -29.9 377.5
H20 167.4 173.5 185.1
H21 190.2 165.5 368.1